## Conformers of Cc1ccc([C@@H]2C(=O)OC[C@H]2S)cc1 (calculated, isolated molecules, atoms numbered as in the SMILES, hydrogens last, machine-learned potential, ±0.004 eV)

conformer: shape, energy above the lowest (eV)
- 1: C4-C5-C6-C7 42°; C10-C11-S12-H24 -178°, 0.000
- 2: C4-C5-C6-C7 41°; C10-C11-S12-H24 58°, 0.016
- 3: C4-C5-C6-C7 16°; C10-C11-S12-H24 57°, 0.043
- 4: C4-C5-C6-C7 118°; C10-C11-S12-H24 63°, 0.059
- 5: C4-C5-C6-C7 -164°; C10-C11-S12-H24 -62°, 0.076